Vibrations, computed (gas phase, harmonic)

**C=C[C@H](Cl)S(=O)(=O)c1onnc1C(=O)c1nnsn1, C7H4ClN5O4S2**

Harmonic vibrations (cm^-1): 25, 35, 50, 64, 77, 85, 102, 123, 166, 176, 192, 222, 232, 250, 267, 319, 335, 356, 375, 386, 442, 529, 546, 568, 586, 611, 641, 649, 658, 685, 733, 770, 794, 810, 846, 882, 913, 967, 975, 991, 1012, 1049, 1109, 1156, 1191, 1216, 1236, 1250, 1263, 1304, 1319, 1342, 1415, 1454, 1460, 1487, 1584, 1683, 1758, 3128, 3150, 3194, 3250
Zero-point energy: 337.6 kJ/mol
Entropy at 298.15 K (vibrations below 60 cm^-1 counted as 60): 569.2 J/(mol K)
Rotational constants (GHz): 0.392, 0.304, 0.203

**C=CC(F)(F)[C@](F)(C=C)OCOc1nnnn1C(=O)O[C@@H](F)NO, C10H11F4N5O5**

Harmonic vibrations (cm^-1): 11, 17, 32, 34, 58, 65, 72, 87, 89, 94, 114, 153, 161, 173, 182, 212, 224, 246, 269, 283, 290, 304, 318, 334, 347, 353, 368, 416, 433, 469, 498, 527, 538, 550, 587, 609, 638, 650, 693, 729, 737, 744, 748, 776, 812, 830, 909, 956, 968, 975, 977, 989, 996, 1005, 1013, 1024, 1033, 1070, 1094, 1103, 1112, 1139, 1140, 1171, 1185, 1190, 1206, 1244, 1258, 1287, 1320, 1326, 1333, 1365, 1373, 1387, 1399, 1431, 1441, 1456, 1459, 1494, 1513, 1530, 1627, 1700, 1702, 1844, 3109, 3132, 3165, 3167, 3184, 3205, 3216, 3260, 3264, 3532, 3822
Zero-point energy: 632.1 kJ/mol
Entropy at 298.15 K (vibrations below 60 cm^-1 counted as 60): 676.3 J/(mol K)
Rotational constants (GHz): 0.440, 0.128, 0.113

**C=CC(F)(F)Nc1ncnc(C#N)c1OC, C9H8F2N4O**

Harmonic vibrations (cm^-1): 33, 45, 62, 70, 99, 110, 139, 158, 174, 215, 238, 287, 298, 340, 380, 416, 423, 463, 495, 515, 557, 564, 595, 628, 663, 676, 724, 792, 809, 821, 871, 973, 987, 1011, 1017, 1028, 1037, 1120, 1172, 1183, 1192, 1226, 1234, 1294, 1314, 1322, 1351, 1432, 1463, 1466, 1492, 1505, 1512, 1552, 1614, 1628, 1702, 2291, 3042, 3126, 3167, 3172, 3202, 3233, 3263, 3600
Zero-point energy: 446.1 kJ/mol
Entropy at 298.15 K (vibrations below 60 cm^-1 counted as 60): 519.3 J/(mol K)
Rotational constants (GHz): 1.084, 0.320, 0.277

**C=CC(F)(F)c1ccccc1C(=O)N[C@H]1SN[C@H]2CCC[C@H]12, C16H18F2N2OS**

Harmonic vibrations (cm^-1): 14, 25, 47, 65, 71, 88, 95, 115, 120, 121, 189, 199, 212, 228, 257, 278, 295, 318, 347, 371, 386, 428, 436, 441, 466, 515, 532, 546, 578, 586, 595, 629, 636, 656, 699, 713, 724, 745, 762, 768, 781, 803, 856, 898, 904, 919, 938, 963, 969, 980, 984, 999, 1006, 1007, 1012, 1048, 1061, 1066, 1090, 1108, 1124, 1138, 1150, 1154, 1176, 1180, 1182, 1190, 1197, 1208, 1264, 1267, 1275, 1281, 1306, 1315, 1320, 1322, 1328, 1340, 1351, 1360, 1370, 1415, 1428, 1458, 1482, 1493, 1502, 1518, 1520, 1544, 1620, 1652, 1697, 1713, 2996, 3022, 3045, 3061, 3071, 3079, 3105, 3122, 3132, 3160, 3181, 3189, 3202, 3211, 3230, 3254, 3466, 3629
Zero-point energy: 841.5 kJ/mol
Entropy at 298.15 K (vibrations below 60 cm^-1 counted as 60): 612.0 J/(mol K)
Rotational constants (GHz): 0.487, 0.164, 0.138

**C=CC(F)(F)c1ccccc1C(=O)N[C@H]1SN[C@@H]2CCC[C@H]21, C16H18F2N2OS**

Harmonic vibrations (cm^-1): 18, 28, 48, 58, 66, 82, 84, 102, 133, 148, 181, 206, 216, 242, 260, 280, 288, 311, 351, 373, 381, 396, 429, 444, 482, 505, 526, 555, 575, 588, 625, 636, 654, 691, 715, 720, 734, 754, 761, 769, 784, 801, 830, 897, 900, 907, 936, 962, 964, 975, 979, 1008, 1009, 1016, 1021, 1031, 1034, 1067, 1092, 1098, 1114, 1127, 1154, 1157, 1171, 1180, 1186, 1198, 1215, 1237, 1268, 1269, 1270, 1277, 1293, 1308, 1314, 1315, 1328, 1329, 1354, 1362, 1384, 1394, 1428, 1456, 1480, 1492, 1500, 1503, 1520, 1536, 1627, 1650, 1697, 1728, 3003, 3019, 3044, 3062, 3071, 3105, 3109, 3120, 3133, 3164, 3180, 3193, 3207, 3208, 3218, 3257, 3464, 3621
Zero-point energy: 841.7 kJ/mol
Entropy at 298.15 K (vibrations below 60 cm^-1 counted as 60): 613.5 J/(mol K)
Rotational constants (GHz): 0.482, 0.146, 0.135

**C=CC(F)(F)c1ccccc1C(=O)N[C@H]1SN[C@@H]2CCC[C@@H]21, C16H18F2N2OS**

Harmonic vibrations (cm^-1): 15, 18, 27, 46, 51, 65, 82, 94, 131, 143, 178, 195, 214, 235, 260, 266, 288, 302, 337, 356, 380, 396, 446, 474, 495, 509, 527, 561, 586, 609, 636, 657, 669, 692, 704, 740, 749, 754, 772, 785, 789, 799, 846, 886, 899, 903, 924, 952, 964, 974, 976, 1008, 1011, 1016, 1022, 1022, 1034, 1055, 1066, 1074, 1091, 1114, 1127, 1137, 1162, 1180, 1189, 1200, 1227, 1237, 1255, 1268, 1271, 1286, 1300, 1306, 1309, 1316, 1320, 1328, 1335, 1344, 1368, 1394, 1430, 1456, 1480, 1493, 1503, 1504, 1525, 1537, 1627, 1650, 1698, 1724, 3045, 3060, 3067, 3073, 3082, 3091, 3098, 3113, 3123, 3163, 3181, 3193, 3206, 3207, 3217, 3257, 3484, 3622
Zero-point energy: 841.2 kJ/mol
Entropy at 298.15 K (vibrations below 60 cm^-1 counted as 60): 618.4 J/(mol K)
Rotational constants (GHz): 0.513, 0.137, 0.127